Conformers (computed, isolated molecules, atoms numbered as in the SMILES, hydrogens last, ±0.1 kcal/mol):

NCc1cccc(CCl)c1:

| conformer | shape | energy above the lowest (kcal/mol) |
| --- | --- | --- |
| 1 | H11-N1-C2-C3 -66°; N1-C2-C3-C4 148°; C6-C7-C8-Cl9 -85° | 0.00 |
| 2 | H11-N1-C2-C3 -65°; N1-C2-C3-C4 -42°; C6-C7-C8-Cl9 94° | 0.05 |
| 3 | H11-N1-C2-C3 -66°; N1-C2-C3-C4 -42°; C6-C7-C8-Cl9 -97° | 0.12 |
| 4 | H11-N1-C2-C3 57°; N1-C2-C3-C4 90°; C6-C7-C8-Cl9 -92° | 0.13 |

COc1ccc(CN(C=O)COC(F)(F)F)cc1:

| conformer | shape | energy above the lowest (kcal/mol) |
| --- | --- | --- |
| 1 | C1-O2-C3-C4 180°; C5-C6-C7-N8 -66°; C6-C7-N8-C9 108°; C7-N8-C9-O10 -2°; C7-N8-C11-O12 -71° | 0.00 |
| 2 | C1-O2-C3-C4 -180°; C5-C6-C7-N8 69°; C6-C7-N8-C9 -112°; C7-N8-C9-O10 2°; C7-N8-C11-O12 70° | 0.00 |
| 3 | C1-O2-C3-C4 179°; C5-C6-C7-N8 67°; C6-C7-N8-C9 -119°; C7-N8-C9-O10 4°; C7-N8-C11-O12 67° | 0.03 |
| 4 | C1-O2-C3-C4 180°; C5-C6-C7-N8 -108°; C6-C7-N8-C9 -110°; C7-N8-C9-O10 3°; C7-N8-C11-O12 75° | 0.17 |
| 5 | C1-O2-C3-C4 -179°; C5-C6-C7-N8 104°; C6-C7-N8-C9 92°; C7-N8-C9-O10 2°; C7-N8-C11-O12 70° | 1.10 |

COC(=O)C=C=CC1CCC1:

| conformer | shape | energy above the lowest (kcal/mol) |
| --- | --- | --- |
| 1 | C1-O2-C3-O4 0°; O2-C3-C5-C6 0°; C6-C7-C8-C9 109° | 0.00 |
| 2 | C1-O2-C3-O4 0°; O2-C3-C5-C6 0°; C6-C7-C8-C9 130° | 0.21 |
| 3 | C1-O2-C3-O4 0°; O2-C3-C5-C6 -178°; C6-C7-C8-C9 105° | 0.25 |
| 4 | C1-O2-C3-O4 1°; O2-C3-C5-C6 4°; C6-C7-C8-C9 7° | 0.28 |
| 5 | C1-O2-C3-O4 0°; O2-C3-C5-C6 -179°; C6-C7-C8-C9 169° | 2.20 |

CO/C(O)=C/C(=O)COC(F)(F)F:

| conformer | shape | energy above the lowest (kcal/mol) |
| --- | --- | --- |
| 1 | C1-O2-C3-O4 179°; O2-C3-O4-H17 180°; C3-C5-C6-O7 0°; C5-C6-C8-O9 2°; C6-C8-O9-C10 -179°; hydrogen bond O4-H···O7 1.56 Å | 0.00 |
| 2 | C1-O2-C3-O4 180°; O2-C3-O4-H17 180°; C3-C5-C6-O7 1°; C5-C6-C8-O9 4°; C6-C8-O9-C10 103°; hydrogen bond O4-H···O7 1.56 Å | 0.32 |

CO/C(O)=C\C(=O)COC(F)(F)F:

| conformer | shape | energy above the lowest (kcal/mol) |
| --- | --- | --- |
| 1 | C1-O2-C3-O4 -152°; O2-C3-O4-H17 10°; C3-C5-C6-O7 11°; C5-C6-C8-O9 27°; C6-C8-O9-C10 89° | 0.00 |
| 2 | C1-O2-C3-O4 25°; O2-C3-O4-H17 -176°; C3-C5-C6-O7 -165°; C5-C6-C8-O9 54°; C6-C8-O9-C10 -174° | 0.92 |
| 3 | C1-O2-C3-O4 -1°; O2-C3-O4-H17 180°; C3-C5-C6-O7 180°; C5-C6-C8-O9 -180°; C6-C8-O9-C10 -180° | 1.50 |
| 4 | C1-O2-C3-O4 0°; O2-C3-O4-H17 180°; C3-C5-C6-O7 179°; C5-C6-C8-O9 -178°; C6-C8-O9-C10 -98° | 1.57 |

Nc1nccc(CCO)n1:

| conformer | shape | energy above the lowest (kcal/mol) |
| --- | --- | --- |
| 1 | H11-N1-C2-N3 16°; C5-C6-C7-C8 138°; C6-C7-C8-O9 71°; C7-C8-O9-H19 -52°; hydrogen bond O9-H···N10 2.03 Å | 0.00 |
| 2 | H11-N1-C2-N3 18°; C5-C6-C7-C8 110°; C6-C7-C8-O9 -67°; C7-C8-O9-H19 171° | 2.52 |
| 3 | H11-N1-C2-N3 18°; C5-C6-C7-C8 103°; C6-C7-C8-O9 -180°; C7-C8-O9-H19 -68° | 2.80 |